Calculated positions (Å), relaxed molecules. Atoms in the order of the SMILES, hydrogens last

atom x y z
C1 1.086 1.157 1.071
O2 -0.124 0.467 0.710
C3 -0.013 -0.281 -0.384
O4 0.976 -0.410 -1.052
C5 -1.276 -0.943 -0.677
N6 -1.978 -1.640 -1.302
O7 -2.777 -2.327 -1.865
H8 1.388 1.823 0.268
H9 1.878 0.440 1.265
H10 0.839 1.713 1.966

Bonds of each atom but hydrogen, with their lengths:
C1: O2 1.439, H8 1.086, H9 1.086, H10 1.082
O2: C1 1.439, C3 1.330
C3: O2 1.330, O4 1.200, C5 1.456
O4: C3 1.200
C5: C3 1.456, N6 1.170
N6: C5 1.170, O7 1.195
O7: N6 1.195

Double bond: C3=O4
Triple bond: C5#N6

SMILES: COC(=O)C#[N+][O-]


atom x y z
N1 -1.803 -0.402 -0.629
C2 -0.822 -0.403 0.430
C3 0.520 0.185 0.045
O4 0.784 0.760 -0.983
O5 1.422 -0.001 1.021
O6 2.686 0.589 0.664
H7 -1.929 0.537 -0.983
H8 -1.475 -0.954 -1.409
H9 -1.193 0.170 1.280
H10 -0.658 -1.418 0.790
H11 2.467 0.939 -0.224

Bonds of each atom but hydrogen, with their lengths:
N1: C2 1.444, H7 1.011, H8 1.010
C2: N1 1.444, C3 1.515, H9 1.090, H10 1.089
C3: C2 1.515, O4 1.207, O5 1.342
O4: C3 1.207
O5: C3 1.342, O6 1.440
O6: O5 1.440, H11 0.979

Double bond: C3=O4

SMILES: NCC(=O)OO


atom x y z
C1 1.043 0.144 1.828
P2 -0.424 -0.935 2.054
C3 0.115 -2.404 1.102
C4 -1.641 -0.170 0.855
C5 -1.082 0.013 -0.504
O6 -1.066 -0.823 -1.377
O7 -0.522 1.246 -0.675
P8 0.520 1.487 -1.901
O9 1.825 0.914 -1.624
O10 0.468 3.047 -2.032
O11 -0.258 1.039 -3.178
H12 0.798 1.160 2.133
H13 1.823 -0.224 2.494
H14 1.429 0.158 0.809
H15 0.516 -2.155 0.120
H16 0.889 -2.908 1.682
H17 -0.719 -3.094 0.981
H18 -1.952 0.783 1.274
H19 -2.491 -0.847 0.801
H20 1.316 3.434 -1.800
H21 -0.588 0.135 -3.042

Bonds of each atom but hydrogen, with their lengths:
C1: P2 1.835, H12 1.089, H13 1.090, H14 1.090
P2: C1 1.835, C3 1.832, C4 1.872
C3: P2 1.832, H15 1.090, H16 1.091, H17 1.089
C4: P2 1.872, C5 1.481, H18 1.087, H19 1.088
C5: C4 1.481, O6 1.209, O7 1.365
O6: C5 1.209
O7: C5 1.365, P8 1.627
P8: O7 1.627, O9 1.452, O10 1.566, O11 1.561
O9: P8 1.452
O10: P8 1.566, H20 0.961
O11: P8 1.561, H21 0.972

Double bonds: C5=O6, P8=O9

SMILES: CP(C)CC(=O)OP(=O)(O)O


atom x y z
C1 -2.858 -0.461 -0.138
C2 -1.798 -0.986 -0.752
C3 -0.636 -1.610 -0.044
C4 0.666 -0.850 -0.264
C5 0.949 -0.411 -1.711
O6 1.036 -0.965 -2.776
N7 1.030 0.900 -1.333
C8 0.680 0.670 0.076
C9 1.695 1.131 1.060
C10 1.393 1.829 2.154
H11 -3.672 -0.021 -0.698
H12 -2.943 -0.468 0.941
H13 -1.744 -0.966 -1.835
H14 -0.841 -1.676 1.027
H15 -0.493 -2.629 -0.413
H16 1.510 -1.379 0.175
H17 1.087 1.744 -1.880
H18 -0.313 1.045 0.332
H19 2.723 0.856 0.851
H20 2.153 2.127 2.862
H21 0.372 2.115 2.369

Bonds of each atom but hydrogen, with their lengths:
C1: C2 1.333, H11 1.082, H12 1.082
C2: C1 1.333, C3 1.497, H13 1.085
C3: C2 1.497, C4 1.524, H14 1.092, H15 1.093
C4: C3 1.524, C5 1.538, C8 1.558, H16 1.089
C5: C4 1.538, O6 1.204, N7 1.367
O6: C5 1.204
N7: C5 1.367, C8 1.470, H17 1.007
C8: C4 1.558, N7 1.470, C9 1.487, H18 1.092
C9: C8 1.487, C10 1.332, H19 1.084
C10: C9 1.332, H20 1.081, H21 1.082

Double bonds: C1=C2, C5=O6, C9=C10

SMILES: C=CC[C@H]1C(=O)N[C@@H]1C=C


atom x y z
C1 0.239 1.242 2.905
C2 1.250 1.260 1.950
C3 1.086 0.591 0.742
C4 -0.092 -0.109 0.479
C5 -0.303 -0.785 -0.841
C6 -0.698 0.073 -2.068
C7 0.252 -0.836 -2.864
N8 0.909 -1.193 -1.585
C9 -1.096 -0.132 1.445
C10 -0.936 0.544 2.651
H11 0.368 1.761 3.844
H12 2.168 1.795 2.146
H13 1.868 0.589 -0.004
H14 -1.019 -1.607 -0.720
H15 -0.309 1.084 -1.972
H16 -1.746 0.096 -2.349
H17 0.911 -0.375 -3.597
H18 -0.283 -1.669 -3.328
H19 1.167 -2.166 -1.480
H20 -2.009 -0.683 1.253
H21 -1.724 0.519 3.391

Bonds of each atom but hydrogen, with their lengths:
C1: C2 1.391, C10 1.390, H11 1.081
C2: C1 1.391, C3 1.391, H12 1.080
C3: C2 1.391, C4 1.395, H13 1.081
C4: C3 1.395, C5 1.498, C9 1.393
C5: C4 1.498, C6 1.548, N8 1.480, H14 1.097
C6: C5 1.548, C7 1.537, H15 1.088, H16 1.085
C7: C6 1.537, N8 1.482, H17 1.088, H18 1.093
N8: C5 1.480, C7 1.482, H19 1.012
C9: C4 1.393, C10 1.392, H20 1.084
C10: C1 1.390, C9 1.392, H21 1.081

Aromatic bonds: C1:C2, C1:C10, C2:C3, C3:C4, C4:C9, C9:C10

SMILES: c1ccc([C@H]2CCN2)cc1


atom x y z
C1 -1.512 -1.022 1.946
C2 -0.195 -0.978 1.740
C3 0.455 -1.238 0.422
C4 1.356 -0.096 -0.038
C5 0.625 1.243 -0.141
C6 1.554 2.305 -0.665
C7 1.840 3.429 -0.014
C8 -0.559 1.146 -1.083
O9 -0.606 0.452 -2.066
O10 -1.551 1.963 -0.704
C11 -2.675 1.982 -1.591
S12 1.533 -2.719 0.568
C13 0.214 -3.933 0.531
O14 2.263 -2.854 -0.715
H15 -2.197 -1.263 1.143
H16 -1.935 -0.811 2.917
H17 0.468 -0.728 2.561
H18 -0.283 -1.464 -0.349
H19 1.784 -0.362 -1.004
H20 2.185 0.028 0.664
H21 0.246 1.555 0.833
H22 2.007 2.100 -1.629
H23 2.526 4.155 -0.425
H24 1.396 3.649 0.947
H25 -3.378 2.680 -1.154
H26 -2.367 2.311 -2.580
H27 -3.112 0.990 -1.667
H28 -0.475 -3.754 1.354
H29 -0.288 -3.858 -0.432
H30 0.681 -4.909 0.635

Bonds of each atom but hydrogen, with their lengths:
C1: C2 1.334, H15 1.083, H16 1.080
C2: C1 1.334, C3 1.492, H17 1.084
C3: C2 1.492, C4 1.526, S12 1.838, H18 1.091
C4: C3 1.526, C5 1.529, H19 1.090, H20 1.093
C5: C4 1.529, C6 1.505, C8 1.516, H21 1.091
C6: C5 1.505, C7 1.330, H22 1.085
C7: C6 1.330, H23 1.080, H24 1.081
C8: C5 1.516, O9 1.204, O10 1.340
O9: C8 1.204
O10: C8 1.340, C11 1.432
C11: O10 1.432, H25 1.083, H26 1.087, H27 1.087
S12: C3 1.838, C13 1.793, O14 1.482
C13: S12 1.793, H28 1.088, H29 1.089, H30 1.087
O14: S12 1.482

Double bonds: C1=C2, C6=C7, C8=O9, S12=O14

SMILES: C=C[C@@H](C[C@@H](C=C)C(=O)OC)[S@@](C)=O